Calculated positions (Å), relaxed molecules. Atoms in no particular order

atom x y z
C1 -0.34 0.08 -0.61
C2 -1.33 0.53 -1.38
O3 1.48 -2.00 1.02
H4 -1.42 0.36 -2.44
C5 -0.29 0.35 0.81
N6 1.65 -0.80 1.03
H7 -1.09 0.94 1.25
O8 2.61 -0.18 0.63
N9 0.61 -0.03 1.65
F10 -2.33 1.26 -0.88
H11 0.44 -0.50 -1.08

Bonds of each atom but hydrogen, with their lengths:
C1: C2 1.33, C5 1.45, H11 1.08
C2: C1 1.33, H4 1.08, F10 1.34
O3: N6 1.21
C5: C1 1.45, H7 1.09, N9 1.29
N6: O3 1.21, O8 1.21, N9 1.43
O8: N6 1.21
N9: C5 1.29, N6 1.43
F10: C2 1.34

Double bonds: C1=C2, C5=N9, N6=O8

N9=C5 Z: N6 and C1 on the same side
C1=C2 Z: C5 and F10 on the same side

SMILES: O=[N+]([O-])/N=C\C=C/F

Atoms in the order of the SMILES: O8, N6, O3, N9, C5, C1, C2, F10

atom x y z
C1 -0.87 -0.52 -0.10
H2 -0.38 0.56 2.45
C3 0.45 0.64 1.74
C4 -1.06 0.93 -1.98
H5 1.39 0.61 2.30
H6 -0.82 -1.34 -0.81
H7 2.27 -1.31 1.13
H8 1.29 -2.11 -0.22
N9 -1.18 1.18 -3.17
N10 -1.12 0.75 -0.78
H11 0.36 1.62 1.27
C12 0.39 -0.45 0.72
C13 1.37 -1.33 0.53
H14 -1.72 -0.69 0.57
H15 -0.35 1.47 -3.66

Bonds of each atom but hydrogen, with their lengths:
C1: H6 1.09, N10 1.46, C12 1.50, H14 1.10
C3: H2 1.10, H5 1.09, H11 1.09, C12 1.49
C4: N9 1.22, N10 1.21
N9: C4 1.22, H15 1.01
N10: C1 1.46, C4 1.21
C12: C1 1.50, C3 1.49, C13 1.33
C13: H7 1.08, H8 1.09, C12 1.33

Double bonds: C4=N9, C4=N10, C12=C13

SMILES: C=C(C)CN=C=N

Atoms in the order of the SMILES: C13, C12, C3, C1, N10, C4, N9